**Calculated deprotonation enthalpies (isolated molecules, 298.15 K, from a machine-learned potential, ±0.5 kcal/mol)**

**[SiH3]C=CS**

ion formed: atom, deprotonation enthalpy (kcal/mol)
[SiH3]C=C[S-]: S, 336.2

**CC(=O)CC=C[N+](=O)[O-]**

CC(=O)[CH-]C=C[N+](=O)[O-]: C, 327.0
[CH2-]C(=O)CC=C[N+](=O)[O-]: C, 352.9

**O=[N+]([O-])C=CCCO**

O=[N+]([O-])C=CCC[O-]: O, 361.1